**Computed dissociation curves (isolated molecules, molecules kept rigid in the shapes that they have in contact, zero with the same shapes far apart, machine-learned potential, ±0.4 kJ/mol)**

C[O-] and c1ccc2ccccc2c1, O···H

distance (Å),interaction energy (kJ/mol)
1.57,-62.5
1.77,-79.0
1.97,-82.9
2.17,-80.5
2.37,-75.0
2.67,-64.6
2.97,-54.0
3.47,-38.9
3.97,-27.9
4.97,-14.9
5.97,-8.2
7.97,-3.0

C/C=C/[SiH3] and CC(N)=O, C···H

distance (Å),interaction energy (kJ/mol)
2.07,-11.3
2.27,-18.2
2.47,-19.8
2.67,-18.8
2.87,-16.8
3.17,-13.3
3.47,-10.2
3.97,-6.3
4.47,-4.0
5.47,-1.7
6.47,-0.9
8.47,-0.4

CSC and c1ccncc1, S···C

distance (Å),interaction energy (kJ/mol)
3.35,-9.0
3.55,-16.6
3.75,-18.3
3.95,-17.4
4.15,-15.3
4.45,-11.8
4.75,-8.9
5.25,-5.4
5.75,-3.4
6.75,-1.5
7.75,-0.8
9.75,-0.3